Calculated vibrations of O=Cc1cn[nH]c1S(=O)(=O)NC1CCC1, C8H11N3O3S (gas phase, harmonic)

Vibrational wavenumbers, cm⁻¹: 38, 46, 58, 117, 127, 148, 160, 204, 214, 266, 278, 326, 346, 376, 426, 459, 506, 547, 599, 643, 653, 699, 713, 721, 789, 796, 802, 889, 921, 932, 938, 957, 961, 999, 1018, 1065, 1109, 1135, 1154, 1181, 1201, 1213, 1216, 1249, 1257, 1264, 1280, 1300, 1303, 1354, 1362, 1412, 1428, 1446, 1482, 1489, 1496, 1503, 1520, 1582, 1729, 2972, 3059, 3065, 3080, 3110, 3126, 3136, 3148, 3252, 3480, 3633
Zero-point energy: 126.5 kcal/mol
Entropy at 298.15 K (vibrations below 60 cm^-1 counted as 60): 489.6 J/(mol K)
Rotational constants (GHz): 0.733, 0.478, 0.429